Acidities (computed, gas phase, 298.15 K, machine-learned potential, ±2 kJ/mol)

CN(C)C1CCC(C=O)C1:

ion formed: atom, deprotonation enthalpy (kJ/mol)
CN(C)C1CC[C-](C=O)C1: C, 1519

CN(C)C1CCC(N)C1:

CN(C)C1CCC([NH-])C1: N, 1642

CN(C)C1CCC(O)C1:

CN(C)C1CCC([O-])C1: O, 1566